Computed bond lengths and angles (isolated molecules, atoms numbered as in the SMILES, hydrogens last)

CCCC(=O)N(C)CC(=O)O

bond: length (Å)
C1-C2: 1.521
C2-C3: 1.520
C3-C4: 1.512
C4=O5: 1.234
C4-N6: 1.353
N6-C7: 1.451
N6-C8: 1.456
C8-C9: 1.525
C9=O10: 1.201
C9-O11: 1.334

angle: value (degrees)
C1-C2-C3: 111.2
C2-C3-C4: 112.5
C3-C4-O5: 121.2
C3-C4-N6: 118.5
O5-C4-N6: 120.3
C4-N6-C7: 125.3
C4-N6-C8: 118.3
C7-N6-C8: 116.1
N6-C8-C9: 112.5
C8-C9-O10: 122.8
C8-C9-O11: 114.8
O10-C9-O11: 122.5

N#C[C@@H](O)/C=C/CCl

bond: length (Å)
N1#C2: 1.156
C2-C3: 1.478
C3-O4: 1.414
C3-C5: 1.503
C5=C6: 1.330
C6-C7: 1.493
C7-Cl8: 1.778

angle: value (degrees)
N1-C2-C3: 178.3
C2-C3-O4: 111.0
C2-C3-C5: 111.9
O4-C3-C5: 111.7
C3-C5-C6: 124.6
C5-C6-C7: 126.3
C6-C7-Cl8: 114.3

CC[C@@H](C#N)CC1CC1

bond: length (Å)
C1-C2: 1.521
C2-C3: 1.532
C3-C4: 1.468
C4#N5: 1.157
C3-C6: 1.533
C6-C7: 1.504
C7-C8: 1.503
C8-C9: 1.506
C9-C7: 1.499

angle: value (degrees)
C1-C2-C3: 113.2
C2-C3-C4: 110.3
C2-C3-C6: 112.4
C4-C3-C6: 109.8
C3-C4-N5: 178.5
C3-C6-C7: 113.0
C6-C7-C8: 118.7
C6-C7-C9: 119.4
C8-C7-C9: 60.2
C7-C8-C9: 59.8
C8-C9-C7: 60.0

CS(=O)(=O)c1ccc2ccc(N)cc2n1

bond: length (Å)
C1-S2: 1.762
S2=O3: 1.432
S2=O4: 1.435
S2-C5: 1.788
C5:C6: 1.407
C6:C7: 1.372
C7:C8: 1.409
C8:C9: 1.417
C9:C10: 1.366
C10:C11: 1.422
C11-N12: 1.388
C11:C13: 1.376
C13:C14: 1.410
C14:N15: 1.363
N15:C5: 1.309
C14:C8: 1.419

angle: value (degrees)
C1-S2-O3: 108.4
C1-S2-O4: 108.9
C1-S2-C5: 103.2
O3-S2-O4: 119.8
O3-S2-C5: 108.3
O4-S2-C5: 106.9
S2-C5-C6: 118.1
S2-C5-N15: 115.6
C6-C5-N15: 126.2
C5-C6-C7: 116.9
C6-C7-C8: 119.6
C7-C8-C9: 123.1
C7-C8-C14: 118.5
C9-C8-C14: 118.4